Distorted molecules, calculated positions (Å), displacements from the relaxed shape (Å), forces (kcal/mol/Å, ±0.2) and work on the way back, half of force times distance (kcal/mol). Atoms in the order of the SMILES, hydrogens last

# C=CO[C@@H](/C=C/C#CC)c1ccc(C)cc1

32
positions, displacements, forces, work
C 0.612 -3.506 1.574 0.033 0.017 -0.021 -138.9 -68.7 102.0 3.9
C 1.624 -3.103 0.952 0.009 -0.030 0.065 74.4 56.1 -65.7 2.6
O 1.905 -1.861 0.478 0.022 -0.062 -0.024 -18.9 45.3 20.6 1.9
C 1.019 -0.804 1.008 0.023 -0.023 0.036 -32.5 -4.1 -29.3 0.9
C 1.681 0.524 0.810 -0.070 0.018 0.004 106.4 -111.8 75.5 4.6
C 1.268 1.562 0.222 -0.006 -0.037 0.021 14.4 88.2 -37.9 2.1
C 2.033 2.757 0.038 0.017 -0.054 -0.047 -0.6 2.5 12.4 0.4
C 2.587 3.830 0.010 -0.029 -0.023 0.041 6.3 -6.3 -9.9 0.2
C 3.320 5.068 -0.096 -0.033 -0.038 0.064 70.3 6.5 -44.4 2.7
C -0.333 -0.775 0.270 0.001 0.032 0.007 -21.6 -35.9 -60.3 0.8
C -1.581 -0.414 0.896 -0.084 0.048 -0.049 226.4 -19.0 121.7 12.9
C -2.690 -0.489 0.319 0.032 -0.041 0.029 -163.9 5.5 -118.3 4.5
C -2.866 -0.752 -1.074 -0.050 0.031 -0.014 49.7 -21.2 -14.0 1.5
C -4.139 -0.744 -1.866 -0.003 0.007 -0.091 -37.4 73.2 122.8 5.3
C -1.693 -1.098 -1.751 -0.048 0.034 -0.017 29.3 -10.5 9.8 1.0
C -0.423 -1.206 -1.136 -0.006 -0.065 -0.051 -12.8 49.3 81.8 3.6
H -0.278 -2.925 2.013 -0.046 -0.027 0.080 39.1 -16.0 -25.7 1.7
H 0.548 -4.611 1.833 0.006 -0.035 0.010 5.6 36.8 -9.2 0.7
H 2.394 -3.721 0.610 0.001 0.013 0.077 20.3 -26.1 -6.4 0.4
H 0.831 -1.003 2.073 0.001 -0.054 0.029 5.9 1.7 -4.0 0.1
H 2.749 0.453 1.211 0.001 -0.059 -0.018 -33.2 12.3 -10.3 0.3
H 0.371 1.565 -0.255 0.091 -0.022 -0.026 -62.5 0.2 -25.6 2.5
H 3.021 5.733 -0.909 0.044 0.044 0.089 -9.3 -10.2 -4.1 0.6
H 4.507 4.989 -0.290 0.096 0.074 0.034 -60.8 -9.3 13.7 3.0
H 3.220 5.666 0.750 -0.031 -0.040 0.007 -3.6 18.5 39.8 0.2
H -1.388 -0.300 2.025 0.058 -0.092 0.028 -24.7 7.5 -38.0 1.6
H -3.574 -0.203 0.792 0.045 -0.019 -0.044 -31.3 4.6 25.6 1.3
H -4.265 -1.478 -2.525 -0.104 -0.002 0.061 3.7 -61.5 -70.5 2.3
H -4.313 0.280 -2.249 0.007 0.046 -0.043 -3.0 -17.0 -2.7 0.3
H -4.977 -0.976 -1.093 -0.020 -0.005 0.001 23.4 16.9 -27.9 0.3
H -1.640 -1.376 -2.782 0.057 0.029 -0.001 -16.6 0.4 -14.5 0.5
H 0.506 -1.411 -1.643 0.024 0.007 -0.024 -3.4 -7.9 -6.9 0.0

Sum of the work: 64.6 kcal/mol. Energy above the relaxed shape: 63.6 kcal/mol

# C#C[C@@H](C=C)C[C@H](C=C)c1ccccc1

31
positions, displacements, forces, work
C 2.409 2.203 -1.129 0.024 0.055 -0.021 -105.0 -111.2 -14.9 4.2
C 1.523 1.279 -1.272 -0.019 -0.041 0.078 143.8 155.0 21.8 3.7
C 0.596 0.307 -1.604 0.063 0.009 0.022 -82.6 -41.2 -10.9 2.9
C 0.533 -0.045 -3.075 0.026 0.079 -0.003 -39.7 -54.7 16.8 2.7
C 1.344 0.277 -4.033 0.006 -0.015 -0.008 53.5 60.9 26.7 0.4
C 0.746 -0.929 -0.676 0.014 0.000 0.044 0.4 -1.8 -25.5 0.6
C 0.576 -0.586 0.799 -0.035 0.022 0.023 28.9 4.1 -2.5 0.5
C 0.813 -1.795 1.602 -0.043 0.051 0.011 29.6 -78.3 34.6 2.4
C 1.938 -2.022 2.389 0.039 -0.008 -0.013 -104.0 -16.5 -49.3 1.6
C -0.755 -0.030 1.095 -0.019 -0.034 0.000 -13.3 102.2 22.5 1.6
C -0.885 1.383 1.602 -0.062 0.074 0.027 36.7 -96.6 -29.6 5.1
C -2.135 1.907 1.826 -0.075 0.018 -0.018 102.3 67.7 24.7 3.4
C -3.204 1.174 1.630 0.025 0.007 -0.005 -107.6 -57.6 -7.8 1.5
C -3.170 -0.158 1.178 -0.016 -0.021 0.022 -2.4 8.4 -17.6 0.3
C -1.913 -0.694 0.837 0.005 0.018 -0.052 -36.5 -13.6 13.5 0.6
H 3.122 2.948 -0.902 0.000 0.064 0.001 4.6 4.7 1.4 -0.2
H -0.446 0.671 -1.390 -0.001 -0.057 -0.005 17.5 2.8 0.5 0.1
H -0.238 -0.788 -3.409 0.031 0.055 -0.097 7.9 16.6 22.5 0.5
H 2.131 1.017 -3.819 0.012 0.009 -0.005 -3.6 -10.3 -5.8 0.1
H 1.234 -0.034 -5.001 -0.012 0.041 0.035 -7.5 -18.8 -48.9 1.2
H 1.729 -1.329 -0.931 0.015 0.033 -0.013 1.3 -5.7 12.6 0.2
H 0.004 -1.698 -0.930 0.019 -0.019 0.063 2.5 5.2 -4.5 0.2
H 1.358 0.141 1.070 -0.025 0.018 0.044 -6.5 -1.1 -1.3 0.0
H 0.079 -2.704 1.453 -0.048 -0.059 -0.037 30.1 45.4 9.4 2.2
H 2.001 -2.939 2.924 -0.033 -0.012 -0.038 7.9 -10.0 6.6 0.2
H 2.624 -1.274 2.474 -0.019 -0.037 -0.053 44.0 40.1 10.3 1.4
H 0.098 1.809 1.798 0.014 -0.068 0.067 -13.3 14.2 1.1 0.5
H -2.093 2.930 2.226 0.016 0.027 0.012 -17.8 -10.4 -5.4 0.3
H -4.172 1.603 1.881 0.018 -0.013 0.040 1.4 -3.0 -3.7 0.0
H -4.117 -0.724 0.957 -0.058 -0.018 -0.035 27.7 16.3 10.6 1.1
H -1.873 -1.702 0.490 0.002 0.025 -0.025 -0.2 -12.8 -8.0 0.1

Sum of the work: 39.5 kcal/mol. Energy above the relaxed shape: 39.9 kcal/mol

# COP(OC)OCN(C)C

24
positions, displacements, forces, work
C -3.311 0.897 0.329 0.000 0.000 0.000 -0.3 -0.2 -0.7 0.0
O -2.860 -0.128 -0.564 0.000 0.000 0.000 -0.2 0.0 0.1 0.0
P -1.459 -0.873 -0.349 0.000 0.000 0.000 0.0 0.2 0.2 0.0
O -1.616 -1.190 1.237 0.000 0.000 0.000 0.1 0.1 0.1 0.0
C -0.499 -1.789 1.884 0.000 0.000 0.000 0.2 0.1 -0.8 0.0
O -0.391 0.355 -0.195 0.000 0.000 0.000 -1.0 -0.2 0.5 0.0
C 0.375 0.738 -1.363 0.000 0.000 0.000 7.6 6.7 9.7 0.0
N 1.774 0.572 -1.193 0.000 0.000 0.000 30.0 0.7 5.7 0.0
C 2.174 -0.817 -1.059 0.000 0.000 0.000 -2.0 -1.4 -3.2 0.0
C 2.445 1.385 -0.126 0.130 -0.007 -0.004 -228.1 20.4 10.7 14.9
H -3.633 0.456 1.268 0.000 0.000 0.000 -0.1 0.0 0.2 0.0
H -2.515 1.614 0.516 0.000 0.000 0.000 0.0 0.1 0.1 0.0
H -4.146 1.388 -0.160 0.000 0.000 0.000 0.3 -0.1 0.2 0.0
H 0.286 -1.051 2.044 0.000 0.000 0.000 0.1 -0.1 0.0 0.0
H -0.846 -2.168 2.839 0.000 0.000 0.000 -0.2 -0.2 0.4 0.0
H -0.100 -2.617 1.293 0.000 0.000 0.000 -0.1 0.3 0.2 0.0
H 0.156 1.788 -1.539 0.000 0.000 0.000 -0.3 0.7 -0.3 0.0
H 0.044 0.144 -2.217 0.000 0.000 0.000 1.6 -0.6 0.0 0.0
H 3.260 -0.881 -1.098 0.000 0.000 0.000 0.0 -0.5 -0.3 0.0
H 1.763 -1.397 -1.884 0.000 0.000 0.000 0.2 -1.0 0.1 0.0
H 1.837 -1.266 -0.117 0.000 0.000 0.000 -0.1 -0.3 0.8 0.0
H 1.976 1.066 0.869 0.000 0.000 0.000 25.7 6.2 -20.4 0.0
H 3.402 1.343 -0.150 0.000 0.000 0.000 141.9 -8.7 -7.2 0.0
H 2.012 2.426 -0.268 0.000 0.000 0.000 24.6 -22.2 3.8 0.0

Sum of the work: 14.9 kcal/mol. Energy above the relaxed shape: 13.6 kcal/mol